## Electron affinities of radicals (computed, gas phase, 298.15 K, machine-learned potential, ±2 kJ/mol)

radical: anion | electron affinity (kJ/mol)
- CN=C([CH]C=O)Cc1ccccc1: CN=C([CH-]C=O)Cc1ccccc1 | 259.7
- CN=C([CH]C=O)c1ccc(N)cc1: CN=C([CH-]C=O)c1ccc(N)cc1 | 242.0
- CN=C(CC=O)c1ccc([NH])cc1: CN=C(CC=O)c1ccc([NH-])cc1 | 217.6
- CN=C(C[CH]C#N)C(=O)OC: CN=C(C[CH-]C#N)C(=O)OC | 176.0
- CN=C(C[CH]C#N)C(C)(C)C: CN=C(C[CH-]C#N)C(C)(C)C | 163.9
- CN=C(C[CH]C#N)COC: CN=C(C[CH-]C#N)COC | 172.2
- CN=C(C[CH]C#N)c1cccs1: CN=C(C[CH-]C#N)c1cccs1 | 181.5
- CN=C(C[CH]C(=O)O)C(=O)O: CN=C(C[CH-]C(=O)O)C(=O)O | 248.1
- CN=C(CCC([O])=O)C(=O)O: CN=C(CCC(=O)[O-])C(=O)O | 417.3